Distorted molecules: calculated positions (bohr) and forces (hartree/bohr, ±0.00018); atoms in the order of the SMILES, hydrogens last

**O=C(O)C([SiH3])C(=O)O**

Energy above the relaxed shape: 0.0474 hartree

atom x y z Fx Fy Fz
O1 0.332 -3.938 0.751 0.0524 0.0781 -0.0022
C2 1.697 -1.896 0.401 -0.1436 -0.0688 0.0140
O3 3.842 -2.051 -0.590 0.0682 0.0052 -0.0241
C4 0.490 0.757 0.557 0.0392 -0.0334 -0.0280
Si5 -0.884 1.729 -2.623 0.0000 -0.0501 -0.0115
C6 -1.462 1.173 2.469 0.0061 0.0627 0.0745
O7 -1.682 3.323 3.469 -0.0057 -0.0627 -0.0380
O8 -2.624 -0.849 3.401 -0.0503 0.1125 0.0505
H9 4.246 -3.802 -0.982 -0.0047 0.0044 0.0057
H10 2.090 2.003 0.709 0.0009 0.0142 0.0107
H11 -3.209 0.168 -2.934 0.0034 0.0062 -0.0003
H12 0.858 1.107 -4.750 -0.0013 0.0028 0.0070
H13 -1.352 4.280 -2.382 -0.0079 0.0392 0.0011
H14 -2.029 -2.190 2.639 0.0433 -0.1102 -0.0593

**CN(CC1CC1)C(=O)CN**

Energy above the relaxed shape: 0.0845 hartree

atom x y z Fx Fy Fz
C1 2.719 -2.706 0.388 -0.0085 -0.0017 0.0924
N2 0.261 -1.694 -0.170 0.0928 0.0307 -0.1258
C3 0.456 -0.225 -2.755 -0.0492 -0.0140 0.0515
C4 1.647 2.200 -2.648 0.1089 0.0358 0.0621
C5 0.412 4.386 -1.222 0.0230 0.0110 -0.0193
C6 0.884 4.445 -4.057 -0.0658 -0.0321 0.0164
C7 -1.722 -1.562 1.112 -0.1266 0.0400 0.0849
O8 -3.768 -0.358 0.544 0.0558 -0.0329 0.0024
C9 -1.611 -2.746 3.850 -0.0197 -0.0484 -0.0424
N10 -3.977 -2.720 5.273 0.1269 0.1072 0.0976
H11 3.943 -1.303 1.428 -0.0124 -0.0089 -0.0127
H12 3.747 -3.365 -1.142 0.0095 -0.0109 -0.0353
H13 2.477 -4.289 1.787 0.0057 0.0117 -0.0162
H14 -1.442 0.127 -3.323 -0.0191 -0.0059 -0.0046
H15 1.318 -1.452 -3.983 0.0209 -0.0311 -0.0302
H16 3.891 2.225 -2.154 -0.0538 -0.0067 -0.0167
H17 -1.425 4.060 -0.586 -0.0288 -0.0050 0.0036
H18 1.387 5.817 -0.106 0.0075 -0.0143 -0.0017
H19 2.192 5.592 -4.841 0.0393 0.0348 -0.0208
H20 -0.819 4.125 -5.125 -0.0014 0.0055 -0.0080
H21 0.036 -2.076 4.814 0.0022 0.0090 0.0131
H22 -1.238 -4.800 3.458 0.0022 0.0139 0.0060
H23 -5.309 -3.058 4.304 -0.1173 -0.0437 -0.0988
H24 -4.329 -0.714 5.556 0.0077 -0.0439 0.0023